Computed bonds broken and formed (gas phase, 298.15 K, bond dissociation enthalpies in kJ/mol, ±2 kJ/mol):

NCC1CC(S)OC1=O + Br → NCC1CC(Br)OC1=O + S: ΔH 1.2 kJ/mol
  broken: C-S in NCC1CC(S)OC1=O 306.9, Br-H in Br 364.7
  formed: C-Br in NCC1CC(Br)OC1=O 289.9, S-H in S 380.5

CS(=O)(=O)C1(NO)CC1 + Cl → O=S(=O)(CCl)C1(NO)CC1 + [H][H]: ΔH 89.0 kJ/mol
  broken: C-H in CS(=O)(=O)C1(NO)CC1 437.5, Cl-H in Cl 431.1
  formed: C-Cl in O=S(=O)(CCl)C1(NO)CC1 344.2, H-H in [H][H] 435.4

CSCc1nn[nH]n1 + ClCl → CSC(Cl)c1nn[nH]n1 + Cl: ΔH -105.4 kJ/mol
  broken: C-H in CSCc1nn[nH]n1 362.8, Cl-Cl in ClCl 242.0
  formed: C-Cl in CSC(Cl)c1nn[nH]n1 279.1, H-Cl in Cl 431.1

N#CC1CCCCS1 + CCl → C + N#CC1CCCC(Cl)S1: ΔH -15.1 kJ/mol
  broken: H-C in N#CC1CCCCS1 396.4, C-Cl in CCl 349.7
  formed: H-C in C 438.0, C-Cl in N#CC1CCCC(Cl)S1 323.2